Conformers (calculated, isolated molecules, atoms numbered as in the SMILES, hydrogens last, machine-learned potential, ±0.004 eV)

**C=C[C@H](S/C=C\c1ccc(N)cc1)c1ccco1**

conformer	shape	relative energy (eV)
1	C1-C2-C3-S4 -115°; C2-C3-S4-C5 64°; C3-S4-C5-C6 -170°; C5-C6-C7-C8 162°; C9-C10-N11-H27 -157°	0.000
2	C1-C2-C3-S4 -109°; C2-C3-S4-C5 -177°; C3-S4-C5-C6 -164°; C5-C6-C7-C8 -19°; C9-C10-N11-H27 156°	0.003
3	C1-C2-C3-S4 -120°; C2-C3-S4-C5 57°; C3-S4-C5-C6 -169°; C5-C6-C7-C8 158°; C9-C10-N11-H27 156°	0.009
4	C1-C2-C3-S4 -117°; C2-C3-S4-C5 -74°; C3-S4-C5-C6 179°; C5-C6-C7-C8 170°; C9-C10-N11-H27 -157°	0.015
5	C1-C2-C3-S4 -106°; C2-C3-S4-C5 -165°; C3-S4-C5-C6 -49°; C5-C6-C7-C8 -29°; C9-C10-N11-H27 -26°	0.020

**C=C[C@H](S/C=C/c1ccc(OC)cc1)C(=O)OC**

conformer	shape	relative energy (eV)
1	C1-C2-C3-S4 -112°; C2-C3-S4-C5 -56°; C3-S4-C5-C6 139°; C5-C6-C7-C8 -5°; C9-C10-O11-C12 -180°	0.000
2	C1-C2-C3-S4 117°; C2-C3-S4-C5 -57°; C3-S4-C5-C6 142°; C5-C6-C7-C8 163°; C9-C10-O11-C12 -180°	0.017
3	C1-C2-C3-S4 -105°; C2-C3-S4-C5 -171°; C3-S4-C5-C6 126°; C5-C6-C7-C8 168°; C9-C10-O11-C12 0°	0.026
4	C1-C2-C3-S4 -117°; C2-C3-S4-C5 171°; C3-S4-C5-C6 -148°; C5-C6-C7-C8 -178°; C9-C10-O11-C12 -1°	0.042
5	C1-C2-C3-S4 -112°; C2-C3-S4-C5 -172°; C3-S4-C5-C6 141°; C5-C6-C7-C8 15°; C9-C10-O11-C12 -1°	0.045

**C=C[C@H](S/C=C/c1ccc(OC)cc1)C(C)=O**

conformer	shape	relative energy (eV)
1	C1-C2-C3-S4 -112°; C2-C3-S4-C5 -58°; C3-S4-C5-C6 140°; C5-C6-C7-C8 -2°; C9-C10-O11-C12 180°	0.000
2	C1-C2-C3-S4 -111°; C2-C3-S4-C5 -57°; C3-S4-C5-C6 140°; C5-C6-C7-C8 172°; C9-C10-O11-C12 -179°	0.005
3	C1-C2-C3-S4 -125°; C2-C3-S4-C5 172°; C3-S4-C5-C6 -149°; C5-C6-C7-C8 3°; C9-C10-O11-C12 179°	0.030
4	C1-C2-C3-S4 118°; C2-C3-S4-C5 -60°; C3-S4-C5-C6 148°; C5-C6-C7-C8 179°; C9-C10-O11-C12 0°	0.044
5	C1-C2-C3-S4 -123°; C2-C3-S4-C5 176°; C3-S4-C5-C6 -173°; C5-C6-C7-C8 -4°; C9-C10-O11-C12 0°	0.049

**C=C[C@H](S/C=C\c1ccc(OC)cc1)C(C)=O**

conformer	shape	relative energy (eV)
1	C1-C2-C3-S4 -111°; C2-C3-S4-C5 -63°; C3-S4-C5-C6 163°; C5-C6-C7-C8 -160°; C9-C10-O11-C12 179°	0.000
2	C1-C2-C3-S4 -111°; C2-C3-S4-C5 -70°; C3-S4-C5-C6 -167°; C5-C6-C7-C8 -26°; C9-C10-O11-C12 1°	0.009
3	C1-C2-C3-S4 -112°; C2-C3-S4-C5 -70°; C3-S4-C5-C6 -168°; C5-C6-C7-C8 155°; C9-C10-O11-C12 0°	0.013
4	C1-C2-C3-S4 -109°; C2-C3-S4-C5 -63°; C3-S4-C5-C6 -97°; C5-C6-C7-C8 133°; C9-C10-O11-C12 0°	0.072
5	C1-C2-C3-S4 -109°; C2-C3-S4-C5 -63°; C3-S4-C5-C6 -98°; C5-C6-C7-C8 -46°; C9-C10-O11-C12 1°	0.073

**C=C[C@H](S/C=C/c1ccc(OC)cc1)C(N)=O**

conformer	shape	relative energy (eV)
1	C1-C2-C3-S4 -121°; C2-C3-S4-C5 -179°; C3-S4-C5-C6 -147°; C5-C6-C7-C8 -2°; C9-C10-O11-C12 178°	0.000
2	C1-C2-C3-S4 -110°; C2-C3-S4-C5 -66°; C3-S4-C5-C6 145°; C5-C6-C7-C8 6°; C9-C10-O11-C12 -179°	0.005
3	C1-C2-C3-S4 0°; C2-C3-S4-C5 175°; C3-S4-C5-C6 148°; C5-C6-C7-C8 -180°; C9-C10-O11-C12 0°	0.007
4	C1-C2-C3-S4 -110°; C2-C3-S4-C5 -66°; C3-S4-C5-C6 146°; C5-C6-C7-C8 9°; C9-C10-O11-C12 0°	0.011
5	C1-C2-C3-S4 -110°; C2-C3-S4-C5 -69°; C3-S4-C5-C6 141°; C5-C6-C7-C8 6°; C9-C10-O11-C12 0°	0.011

**C=C[C@H](S/C=C/c1ccc(OC)cc1)[C@H]1CO1**

conformer	shape	relative energy (eV)
1	C1-C2-C3-S4 126°; C2-C3-S4-C5 -60°; C3-S4-C5-C6 -144°; C5-C6-C7-C8 -172°; C9-C10-O11-C12 1°	0.000
2	C1-C2-C3-S4 125°; C2-C3-S4-C5 -61°; C3-S4-C5-C6 -143°; C5-C6-C7-C8 14°; C9-C10-O11-C12 -1°	0.007
3	C1-C2-C3-S4 -119°; C2-C3-S4-C5 -64°; C3-S4-C5-C6 147°; C5-C6-C7-C8 3°; C9-C10-O11-C12 -179°	0.019
4	C1-C2-C3-S4 108°; C2-C3-S4-C5 156°; C3-S4-C5-C6 -144°; C5-C6-C7-C8 179°; C9-C10-O11-C12 -1°	0.042
5	C1-C2-C3-S4 -121°; C2-C3-S4-C5 174°; C3-S4-C5-C6 136°; C5-C6-C7-C8 -17°; C9-C10-O11-C12 1°	0.043